Effects of one substituent, calculated (isolated molecules, 298.15 K, machine-learned potential, ±0.5 kcal/mol):

Bond dissociation enthalpy

substituent	molecule	product	bond dissociation enthalpy (kcal/mol)
methylsulfonyl	CC(=O)OC(CC#N)CS(C)(=O)=O	CC([O])=O + CS(=O)(=O)C[CH]CC#N	88.0
dimethylamino	CC(=O)OC(CC#N)CN(C)C	CC([O])=O + CN(C)C[CH]CC#N	90.2
methoxymethyl	COCCC(CC#N)OC(C)=O	COCC[CH]CC#N + CC([O])=O	90.3
methoxycarbonyl	COC(=O)CC(CC#N)OC(C)=O	COC(=O)C[CH]CC#N + CC([O])=O	90.4
H	CC(=O)OC(C)CC#N	CC([O])=O + C[CH]CC#N	90.7
allyl	C=CCCC(CC#N)OC(C)=O	C=CCC[CH]CC#N + CC([O])=O	91.0
4-aminophenyl	CC(=O)OC(CC#N)Cc1ccc(N)cc1	CC([O])=O + N#CC[CH]Cc1ccc(N)cc1	91.4

substituent	molecule	product	bond dissociation enthalpy (kcal/mol)
fluoro	CC(CN)CCF	[CH2]C(CN)CCF + [H]	101.0
aminomethyl	CC(CN)CCCN	[CH2]C(CN)CCCN + [H]	101.1
cyclopropyl	CC(CN)CCC1CC1	[CH2]C(CN)CCC1CC1 + [H]	101.2
H	CCC(C)CN	[CH2]C(CC)CN + [H]	101.2
benzyl	CC(CN)CCCc1ccccc1	[CH2]C(CN)CCCc1ccccc1 + [H]	101.2
formyl	CC(CN)CCC=O	[CH2]C(CN)CCC=O + [H]	101.2
ethyl	CCCCC(C)CN	[CH2]C(CN)CCCC + [H]	101.2
tert-butyl	CC(CN)CCC(C)(C)C	[CH2]C(CN)CCC(C)(C)C + [H]	101.2
isopropyl	CC(C)CCC(C)CN	[CH2]C(CN)CCC(C)C + [H]	101.3
amino	CC(CN)CCN	[CH2]C(CN)CCN + [H]	101.3
trifluoromethyl	CC(CN)CCC(F)(F)F	[CH2]C(CN)CCC(F)(F)F + [H]	101.3
nitro	CC(CN)CC[N+](=O)[O-]	[CH2]C(CN)CC[N+](=O)[O-] + [H]	101.4
acetamido	CC(=O)NCCC(C)CN	[CH2]C(CN)CCNC(C)=O + [H]	101.4
phenyl	CC(CN)CCc1ccccc1	[CH2]C(CN)CCc1ccccc1 + [H]	101.4
ethynyl	C#CCCC(C)CN	C#CCCC([CH2])CN + [H]	101.5
cyano	CC(CN)CCC#N	[CH2]C(CN)CCC#N + [H]	101.6
methylthio	CSCCC(C)CN	[CH2]C(CN)CCSC + [H]	101.6
hydroxy	CC(CN)CCO	[CH2]C(CN)CCO + [H]	101.6
carboxy	CC(CN)CCC(=O)O	[CH2]C(CN)CCC(=O)O + [H]	101.7
methylsulfonyl	CC(CN)CCS(C)(=O)=O	[CH2]C(CN)CCS(C)(=O)=O + [H]	101.9

Loss of water

substituent	molecule	product	reaction enthalpy (kcal/mol)
4-fluorophenyl	COC(=O)C(O)(C#N)Cc1ccc(F)cc1	COC(=O)C(C#N)=Cc1ccc(F)cc1 + O	3.7
tert-butyl	COC(=O)C(O)(C#N)CC(C)(C)C	COC(=O)C(C#N)=CC(C)(C)C + O	4.1
ethyl	CCCC(O)(C#N)C(=O)OC	CCC=C(C#N)C(=O)OC + O	4.8
chloro	COC(=O)C(O)(C#N)CCl	COC(=O)C(C#N)=CCl + O	7.2
carboxymethyl	COC(=O)C(O)(C#N)CCC(=O)O	COC(=O)C(C#N)=CCC(=O)O + O	7.4
H	COC(=O)C(C)(O)C#N	C=C(C#N)C(=O)OC + O	9.0